# Reaction enthalpies from bond strengths (calculated, gas phase, 298.15 K, bond dissociation enthalpies in kJ/mol, ±2 kJ/mol)

COP(=O)(O)OCC(=O)O + [H][H] → COP(=O)(O)OC + O=CO; broken C-C in COP(=O)(O)OCC(=O)O 391.6, H-H in [H][H] 435.4; formed C-H in COP(=O)(O)OC 418.6, C-H in O=CO 411.6; ΔH 827.0 - 830.2 = -3.2 kJ/mol